Relaxed molecules: computed positions (Å); atoms in the order of the SMILES, hydrogens last

## CC(=O)CCC(=O)C[C@H](O)c1ccncc1

C1: at (1.054, -3.461, 3.243)
C2: at (0.351, -2.596, 2.235)
O3: at (0.868, -2.279, 1.184)
C4: at (-1.041, -2.121, 2.591)
C5: at (-1.647, -1.311, 1.461)
C6: at (-0.830, -0.064, 1.192)
O7: at (-0.379, 0.587, 2.115)
C8: at (-0.639, 0.341, -0.245)
C9: at (0.292, 1.539, -0.404)
O10: at (-0.228, 2.673, 0.258)
C11: at (0.479, 1.863, -1.860)
C12: at (1.205, 1.008, -2.687)
C13: at (1.327, 1.315, -4.034)
N14: at (0.787, 2.397, -4.603)
C15: at (0.102, 3.213, -3.800)
C16: at (-0.081, 2.995, -2.437)
H17: at (2.047, -3.717, 2.889)
H18: at (0.478, -4.370, 3.420)
H19: at (1.123, -2.935, 4.196)
H20: at (-0.964, -1.515, 3.496)
H21: at (-1.658, -2.986, 2.841)
H22: at (-1.724, -1.906, 0.552)
H23: at (-2.653, -0.983, 1.732)
H24: at (-0.253, -0.528, -0.782)
H25: at (-1.619, 0.575, -0.674)
H26: at (1.266, 1.271, 0.021)
H27: at (-0.262, 2.429, 1.190)
H28: at (1.676, 0.118, -2.291)
H29: at (1.888, 0.663, -4.691)
H30: at (-0.326, 4.089, -4.269)
H31: at (-0.639, 3.695, -1.834)

Bonds of each atom but hydrogen, with their lengths:
C1: C2 1.503, H17 1.085, H18 1.091, H19 1.091
C2: C1 1.503, O3 1.213, C4 1.513
O3: C2 1.213
C4: C2 1.513, C5 1.517, H20 1.092, H21 1.092
C5: C4 1.517, C6 1.515, H22 1.089, H23 1.092
C6: C5 1.515, O7 1.216, C8 1.505
O7: C6 1.216
C8: C6 1.505, C9 1.526, H24 1.092, H25 1.095
C9: C8 1.526, O10 1.412, C11 1.503, H26 1.096
O10: C9 1.412, H27 0.964
C11: C9 1.503, C12 1.394, C16 1.389
C12: C11 1.394, C13 1.387, H28 1.082
C13: C12 1.387, N14 1.336, H29 1.082
N14: C13 1.336, C15 1.334
C15: N14 1.334, C16 1.392, H30 1.082
C16: C11 1.389, C15 1.392, H31 1.079

Double bonds: C2=O3, C6=O7
Aromatic bonds: C11:C12, C11:C16, C12:C13, C13:N14, N14:C15, C15:C16

C9 [C@H]: H26, O10, C11 anticlockwise seen from C8

## O=[N+]([O-])c1ccc([C@H]2N[C@@H]2C2CCC2)cc1

O1: at (-0.174, -5.383, 3.028)
N2: at (-0.972, -4.457, 3.062)
O3: at (-1.922, -4.388, 3.828)
C4: at (-0.774, -3.353, 2.118)
C5: at (0.292, -3.412, 1.235)
C6: at (0.470, -2.362, 0.345)
C7: at (-0.400, -1.271, 0.344)
C8: at (-0.162, -0.141, -0.584)
N9: at (-1.258, 0.827, -0.759)
C10: at (-0.030, 1.256, -0.089)
C11: at (0.914, 2.218, -0.743)
C12: at (0.436, 3.666, -1.014)
C13: at (1.279, 3.646, -2.307)
C14: at (1.250, 2.101, -2.248)
C15: at (-1.468, -1.245, 1.243)
C16: at (-1.661, -2.287, 2.137)
H17: at (0.954, -4.263, 1.251)
H18: at (1.294, -2.390, -0.355)
H19: at (0.427, -0.381, -1.463)
H20: at (-1.265, 1.155, -1.719)
H21: at (-0.172, 1.400, 0.976)
H22: at (1.843, 2.244, -0.170)
H23: at (-0.631, 3.679, -1.239)
H24: at (0.654, 4.424, -0.266)
H25: at (0.868, 4.125, -3.191)
H26: at (2.283, 4.024, -2.129)
H27: at (0.409, 1.709, -2.824)
H28: at (2.148, 1.555, -2.524)
H29: at (-2.152, -0.409, 1.217)
H30: at (-2.481, -2.287, 2.838)

Bonds of each atom but hydrogen, with their lengths:
O1: N2 1.223
N2: O1 1.223, O3 1.222, C4 1.466
O3: N2 1.222
C4: N2 1.466, C5 1.385, C16 1.387
C5: C4 1.385, C6 1.388, H17 1.078
C6: C5 1.388, C7 1.395, H18 1.082
C7: C6 1.395, C8 1.481, C15 1.396
C8: C7 1.481, N9 1.473, C10 1.488, H19 1.085
N9: C8 1.473, C10 1.463, H20 1.015
C10: C8 1.488, N9 1.463, C11 1.498, H21 1.084
C11: C10 1.498, C12 1.549, C14 1.546, H22 1.092
C12: C11 1.549, C13 1.544, H23 1.091, H24 1.087
C13: C12 1.544, C14 1.546, H25 1.086, H26 1.087
C14: C11 1.546, C13 1.546, H27 1.092, H28 1.087
C15: C7 1.396, C16 1.386, H29 1.080
C16: C4 1.387, C15 1.386, H30 1.079

Double bond: O1=N2
Aromatic bonds: C4:C5, C4:C16, C5:C6, C6:C7, C7:C15, C15:C16

## C[S@](=O)CNC(=O)[C@@H](N)c1ccco1

C1: at (0.328, -1.421, 1.953)
S2: at (1.939, -0.699, 2.267)
O3: at (1.708, 0.747, 2.528)
C4: at (2.571, -0.764, 0.557)
N5: at (1.762, 0.017, -0.329)
C6: at (0.881, -0.587, -1.173)
O7: at (0.871, -1.786, -1.382)
C8: at (-0.135, 0.355, -1.852)
N9: at (-0.881, -0.317, -2.896)
C10: at (-1.069, 0.871, -0.802)
C11: at (-2.370, 0.632, -0.511)
C12: at (-2.649, 1.372, 0.687)
C13: at (-1.500, 1.999, 1.028)
O14: at (-0.520, 1.709, 0.124)
H15: at (0.448, -2.419, 1.534)
H16: at (-0.178, -1.467, 2.914)
H17: at (-0.226, -0.775, 1.276)
H18: at (3.578, -0.357, 0.627)
H19: at (2.600, -1.796, 0.213)
H20: at (1.559, 0.960, -0.029)
H21: at (0.410, 1.202, -2.272)
H22: at (-0.927, -1.303, -2.660)
H23: at (-0.363, -0.270, -3.762)
H24: at (-3.038, 0.020, -1.088)
H25: at (-3.584, 1.429, 1.216)
H26: at (-1.213, 2.648, 1.833)

Bonds of each atom but hydrogen, with their lengths:
C1: S2 1.793, H15 1.089, H16 1.087, H17 1.087
S2: C1 1.793, O3 1.487, C4 1.824
O3: S2 1.487
C4: S2 1.824, N5 1.432, H18 1.088, H19 1.088
N5: C4 1.432, C6 1.361, H20 1.010
C6: N5 1.361, O7 1.217, C8 1.543
O7: C6 1.217
C8: C6 1.543, N9 1.448, C10 1.497, H21 1.091
N9: C8 1.448, H22 1.015, H23 1.010
C10: C8 1.497, C11 1.354, O14 1.364
C11: C10 1.354, C12 1.435, H24 1.074
C12: C11 1.435, C13 1.353, H25 1.076
C13: C12 1.353, O14 1.364, H26 1.073
O14: C10 1.364, C13 1.364

Double bonds: S2=O3, C6=O7
Aromatic bonds: C10:C11, C10:O14, C11:C12, C12:C13, C13:O14

C8 [C@@H]: H21, N9, C10 clockwise seen from C6

## O=C(CCCO)SCc1ccc(Cl)cc1

O1: at (0.424, -0.280, 1.310)
C2: at (0.588, 0.735, 0.672)
C3: at (0.416, 2.125, 1.240)
C4: at (0.702, 2.180, 2.734)
C5: at (2.162, 1.936, 3.052)
O6: at (2.918, 2.967, 2.425)
S7: at (1.036, 0.741, -1.043)
C8: at (0.954, -1.039, -1.389)
C9: at (-0.424, -1.505, -1.750)
C10: at (-1.270, -2.045, -0.781)
C11: at (-2.552, -2.465, -1.113)
C12: at (-2.988, -2.342, -2.423)
Cl13: at (-4.585, -2.864, -2.844)
C14: at (-2.165, -1.808, -3.407)
C15: at (-0.886, -1.393, -3.061)
H16: at (1.053, 2.821, 0.695)
H17: at (-0.619, 2.410, 1.037)
H18: at (0.422, 3.163, 3.113)
H19: at (0.101, 1.434, 3.251)
H20: at (2.310, 1.954, 4.135)
H21: at (2.467, 0.954, 2.681)
H22: at (3.849, 2.780, 2.550)
H23: at (1.326, -1.545, -0.500)
H24: at (1.653, -1.201, -2.209)
H25: at (-0.922, -2.126, 0.239)
H26: at (-3.207, -2.885, -0.365)
H27: at (-2.522, -1.724, -4.422)
H28: at (-0.240, -0.977, -3.824)

Bonds of each atom but hydrogen, with their lengths:
O1: C2 1.210
C2: O1 1.210, C3 1.511, S7 1.773
C3: C2 1.511, C4 1.522, H16 1.090, H17 1.093
C4: C3 1.522, C5 1.514, H18 1.090, H19 1.089
C5: C4 1.514, O6 1.424, H20 1.093, H21 1.093
O6: C5 1.424, H22 0.958
S7: C2 1.773, C8 1.815
C8: S7 1.815, C9 1.499, H23 1.088, H24 1.090
C9: C8 1.499, C10 1.395, C15 1.395
C10: C9 1.395, C11 1.389, H25 1.081
C11: C10 1.389, C12 1.386, H26 1.079
C12: C11 1.386, Cl13 1.732, C14 1.390
Cl13: C12 1.732
C14: C12 1.390, C15 1.388, H27 1.079
C15: C9 1.395, C14 1.388, H28 1.083

Double bond: O1=C2
Aromatic bonds: C9:C10, C9:C15, C10:C11, C11:C12, C12:C14, C14:C15

## N#C/C=C/C=N\N

N1: at (-1.807, -3.393, 0.338)
C2: at (-1.365, -2.366, 0.642)
C3: at (-0.816, -1.107, 1.028)
C4: at (-0.283, -0.258, 0.130)
C5: at (0.247, 1.033, 0.525)
N6: at (0.875, 1.873, -0.221)
N7: at (1.092, 1.549, -1.532)
H8: at (-0.845, -0.863, 2.081)
H9: at (-0.287, -0.537, -0.916)
H10: at (0.091, 1.353, 1.548)
H11: at (1.813, 2.142, -1.905)
H12: at (1.284, 0.574, -1.717)

Bonds of each atom but hydrogen, with their lengths:
N1: C2 1.159
C2: N1 1.159, C3 1.427
C3: C2 1.427, C4 1.346, H8 1.081
C4: C3 1.346, C5 1.450, H9 1.083
C5: C4 1.450, N6 1.287, H10 1.083
N6: C5 1.287, N7 1.368
N7: N6 1.368, H11 1.005, H12 1.011

Double bonds: C3=C4, C5=N6
Triple bond: N1#C2

C3=C4 E: C2 and C5 on opposite sides
C5=N6 Z: C4 and N7 on the same side

## CC(=O)O[C@H]1CC[C@@H]1C(C)=O

C1: at (-3.206, 0.644, -1.034)
C2: at (-1.722, 0.456, -0.956)
O3: at (-1.064, -0.239, -1.690)
O4: at (-1.193, 1.156, 0.062)
C5: at (0.223, 1.056, 0.197)
C6: at (0.760, 1.675, 1.482)
C7: at (1.758, 0.498, 1.553)
C8: at (0.832, -0.303, 0.600)
C9: at (1.504, -1.085, -0.505)
C10: at (1.042, -2.491, -0.752)
O11: at (2.394, -0.569, -1.147)
H12: at (-3.441, 1.703, -1.107)
H13: at (-3.668, 0.266, -0.124)
H14: at (-3.592, 0.112, -1.895)
H15: at (0.711, 1.429, -0.703)
H16: at (0.008, 1.606, 2.267)
H17: at (1.149, 2.688, 1.435)
H18: at (1.956, 0.064, 2.527)
H19: at (2.692, 0.728, 1.046)
H20: at (0.101, -0.898, 1.149)
H21: at (1.614, -2.938, -1.560)
H22: at (1.159, -3.081, 0.160)
H23: at (-0.017, -2.478, -1.005)

Bonds of each atom but hydrogen, with their lengths:
C1: C2 1.498, H12 1.087, H13 1.088, H14 1.083
C2: C1 1.498, O3 1.206, O4 1.344
O3: C2 1.206
O4: C2 1.344, C5 1.426
C5: O4 1.426, C6 1.524, C8 1.543, H15 1.090
C6: C5 1.524, C7 1.545, H16 1.089, H17 1.086
C7: C6 1.545, C8 1.552, H18 1.085, H19 1.087
C8: C5 1.543, C7 1.552, C9 1.511, H20 1.091
C9: C8 1.511, C10 1.500, O11 1.213
C10: C9 1.500, H21 1.086, H22 1.092, H23 1.089
O11: C9 1.213

Double bonds: C2=O3, C9=O11